Conformers, calculated (isolated molecules, atoms numbered as in the SMILES, hydrogens last, from a machine-learned potential, ±0.4 kJ/mol):

CN(C)[C@@H](O)CC(=O)C[N+](=O)[O-]:

conformer: shape | ΔE (kJ/mol)
1: C1-N2-C4-O5 -69°; N2-C4-O5-H20 -50°; N2-C4-C6-C7 171°; C4-C6-C7-O8 -80°; C6-C7-C9-N10 -178° | 0.00
2: C1-N2-C4-O5 68°; N2-C4-O5-H20 -167°; N2-C4-C6-C7 171°; C4-C6-C7-O8 6°; C6-C7-C9-N10 -3°; hydrogen bond O5-H···O8 2.19 Å | 0.03
3: C1-N2-C4-O5 70°; N2-C4-O5-H20 -77°; N2-C4-C6-C7 43°; C4-C6-C7-O8 -118°; C6-C7-C9-N10 38° | 0.19
4: C1-N2-C4-O5 169°; N2-C4-O5-H20 78°; N2-C4-C6-C7 -56°; C4-C6-C7-O8 -64°; C6-C7-C9-N10 40°; hydrogen bond O5-H···O8 2.02 Å | 1.57
5: C1-N2-C4-O5 -54°; N2-C4-O5-H20 73°; N2-C4-C6-C7 58°; C4-C6-C7-O8 71°; C6-C7-C9-N10 -41° | 3.58

CN(C)[C@@H](O)CC(=O)C[Si](C)(C)C:

1: C1-N2-C4-O5 66°; N2-C4-O5-H21 -176°; N2-C4-C6-C7 171°; C4-C6-C7-O8 17°; C6-C7-C9-Si10 97°; hydrogen bond O5-H···O8 2.02 Å | 0.00
2: C1-N2-C4-O5 -68°; N2-C4-O5-H21 85°; N2-C4-C6-C7 -86°; C4-C6-C7-O8 -14°; C6-C7-C9-Si10 99°; hydrogen bond O5-H···O8 1.88 Å | 7.37
3: C1-N2-C4-O5 -69°; N2-C4-O5-H21 -50°; N2-C4-C6-C7 170°; C4-C6-C7-O8 -76°; C6-C7-C9-Si10 91° | 8.87
4: C1-N2-C4-O5 176°; N2-C4-O5-H21 179°; N2-C4-C6-C7 -179°; C4-C6-C7-O8 16°; C6-C7-C9-Si10 97°; hydrogen bond O5-H···O8 1.94 Å | 10.71